Computed conformers (gas phase, atoms numbered as in the SMILES, hydrogens last, ±0.1 kcal/mol)

**COC(CS(C)(=O)=O)(OC)[N+](=O)[O-]**

conformer: shape | energy above the lowest (kcal/mol)
1: C1-O2-C3-C4 -179°; O2-C3-C4-S5 -65°; C3-C4-S5-C6 70°; O2-C3-O9-C10 169°; O2-C3-N11-O12 114° | 0.00
2: C1-O2-C3-C4 -176°; O2-C3-C4-S5 -154°; C3-C4-S5-C6 110°; O2-C3-O9-C10 -172°; O2-C3-N11-O12 -107° | 1.86
3: C1-O2-C3-C4 161°; O2-C3-C4-S5 52°; C3-C4-S5-C6 -74°; O2-C3-O9-C10 176°; O2-C3-N11-O12 20° | 2.21
4: C1-O2-C3-C4 60°; O2-C3-C4-S5 49°; C3-C4-S5-C6 162°; O2-C3-O9-C10 29°; O2-C3-N11-O12 139° | 2.24
5: C1-O2-C3-C4 35°; O2-C3-C4-S5 -173°; C3-C4-S5-C6 -54°; O2-C3-O9-C10 41°; O2-C3-N11-O12 -124° | 2.80

**NCCNC(=O)[C@@H](N)Br**

1: H10-N1-C2-C3 -79°; N1-C2-C3-N4 -57°; C2-C3-N4-C5 -115°; C3-N4-C5-O6 -14°; N4-C5-C7-N8 154° | 0.00
2: H10-N1-C2-C3 -59°; N1-C2-C3-N4 61°; C2-C3-N4-C5 84°; C3-N4-C5-O6 -9°; N4-C5-C7-N8 157° | 2.25
3: H10-N1-C2-C3 -170°; N1-C2-C3-N4 -53°; C2-C3-N4-C5 96°; C3-N4-C5-O6 1°; N4-C5-C7-N8 156° | 2.64
4: H10-N1-C2-C3 -65°; N1-C2-C3-N4 58°; C2-C3-N4-C5 -96°; C3-N4-C5-O6 -2°; N4-C5-C7-N8 14° | 4.36
5: H10-N1-C2-C3 -171°; N1-C2-C3-N4 -176°; C2-C3-N4-C5 82°; C3-N4-C5-O6 -2°; N4-C5-C7-N8 9° | 4.64

**COCN(C=O)CN(C)C**

1: C1-O2-C3-N4 69°; O2-C3-N4-C5 -107°; C3-N4-C5-O6 179°; C3-N4-C7-N8 73°; N4-C7-N8-C9 73° | 0.00
2: C1-O2-C3-N4 68°; O2-C3-N4-C5 -100°; C3-N4-C5-O6 170°; C3-N4-C7-N8 99°; N4-C7-N8-C9 65° | 0.54
3: C1-O2-C3-N4 -173°; O2-C3-N4-C5 -98°; C3-N4-C5-O6 178°; C3-N4-C7-N8 73°; N4-C7-N8-C9 71° | 1.30
4: C1-O2-C3-N4 65°; O2-C3-N4-C5 69°; C3-N4-C5-O6 -173°; C3-N4-C7-N8 -95°; N4-C7-N8-C9 -65° | 1.80
5: C1-O2-C3-N4 -75°; O2-C3-N4-C5 96°; C3-N4-C5-O6 -3°; C3-N4-C7-N8 60°; N4-C7-N8-C9 65° | 2.28

**CS(=O)(=O)[C@@](O)(c1nnsn1)c1ccoc1C(N)=O**

1: C1-S2-C5-O6 -39°; S2-C5-O6-H23 -88°; S2-C5-C7-N8 -58°; S2-C5-C12-C13 -74°; O15-C16-C17-N18 0°; hydrogen bond O6-H···O19 1.61 Å | 0.00
2: C1-S2-C5-O6 -43°; S2-C5-O6-H23 -89°; S2-C5-C7-N8 134°; S2-C5-C12-C13 -74°; O15-C16-C17-N18 0°; hydrogen bond O6-H···O19 1.61 Å | 0.44
3: C1-S2-C5-O6 -41°; S2-C5-O6-H23 -165°; S2-C5-C7-N8 106°; S2-C5-C12-C13 -32°; O15-C16-C17-N18 -1°; hydrogen bond O6-H···O19 1.66 Å | 1.14
4: C1-S2-C5-O6 54°; S2-C5-O6-H23 179°; S2-C5-C7-N8 87°; S2-C5-C12-C13 -25°; O15-C16-C17-N18 0°; hydrogen bond O6-H···O19 1.70 Å | 3.66
5: C1-S2-C5-O6 -160°; S2-C5-O6-H23 43°; S2-C5-C7-N8 166°; S2-C5-C12-C13 91°; O15-C16-C17-N18 7°; hydrogen bond O6-H···O4 2.09 Å | 4.66

**CSc1nc(NO)ccc1C(=O)Oc1ncn[nH]1**

1: C1-S2-C3-N4 1°; N4-C5-N6-O7 155°; C5-N6-O7-H23 123°; C9-C10-C11-O12 179°; C10-C11-O13-C14 180°; hydrogen bond N18-H···O12 2.07 Å | 0.00
2: C1-S2-C3-N4 2°; N4-C5-N6-O7 155°; C5-N6-O7-H23 123°; C9-C10-C11-O12 -2°; C10-C11-O13-C14 -180°; hydrogen bond N18-H···O12 2.07 Å | 1.82

**O=CC(=O)[C@@H](Cl)C(=O)Nc1ncsn1**

1: O1-C2-C3-O4 -175°; C2-C3-C5-Cl6 80°; C3-C5-C7-O8 -113°; C5-C7-N9-C10 -1°; C7-N9-C10-N11 178° | 0.00
2: O1-C2-C3-O4 164°; C2-C3-C5-Cl6 179°; C3-C5-C7-O8 -20°; C5-C7-N9-C10 -5°; C7-N9-C10-N11 173° | 0.41
3: O1-C2-C3-O4 -173°; C2-C3-C5-Cl6 80°; C3-C5-C7-O8 -112°; C5-C7-N9-C10 -1°; C7-N9-C10-N11 -5° | 0.69
4: O1-C2-C3-O4 162°; C2-C3-C5-Cl6 178°; C3-C5-C7-O8 -18°; C5-C7-N9-C10 -3°; C7-N9-C10-N11 -16° | 0.96